**Effects of one substituent (computed, isolated molecules, 298.15 K, machine-learned potential, ±2 kJ/mol)**

Bond dissociation enthalpy:

substituent: molecule; product; bond dissociation enthalpy (kJ/mol)
dimethylamino: CC(C)c1ccc(N(C)C)cn1; CC(C)c1[c]cc(N(C)C)cn1 + [H]; 469.0
carbamoyl: CC(C)c1ccc(C(N)=O)cn1; CC(C)c1[c]cc(C(N)=O)cn1 + [H]; 469.8
tert-butyl: CC(C)c1ccc(C(C)(C)C)cn1; CC(C)c1[c]cc(C(C)(C)C)cn1 + [H]; 470.1
methylthio: CSc1ccc(C(C)C)nc1; CSc1c[c]c(C(C)C)nc1 + [H]; 470.3
isopropyl: CC(C)c1ccc(C(C)C)nc1; CC(C)c1c[c]c(C(C)C)nc1 + [H]; 470.3
hydroxy: CC(C)c1ccc(O)cn1; CC(C)c1[c]cc(O)cn1 + [H]; 470.5
benzyl: CC(C)c1ccc(Cc2ccccc2)cn1; CC(C)c1[c]cc(Cc2ccccc2)cn1 + [H]; 470.7
vinyl: C=Cc1ccc(C(C)C)nc1; C=Cc1c[c]c(C(C)C)nc1 + [H]; 471.2
acetamido: CC(=O)Nc1ccc(C(C)C)nc1; CC(=O)Nc1c[c]c(C(C)C)nc1 + [H]; 471.2
hydroxymethyl: CC(C)c1ccc(CO)cn1; CC(C)c1[c]cc(CO)cn1 + [H]; 471.3
acetoxy: CC(=O)Oc1ccc(C(C)C)nc1; CC(=O)Oc1c[c]c(C(C)C)nc1 + [H]; 471.4
bromo: CC(C)c1ccc(Br)cn1; CC(C)c1[c]cc(Br)cn1 + [H]; 471.4
fluoro: CC(C)c1ccc(F)cn1; CC(C)c1[c]cc(F)cn1 + [H]; 471.5
H: CC(C)c1ccccn1 (2-isopropylpyridine); CC(C)c1[c]cccn1 + [H]; 471.6
mercapto: CC(C)c1ccc(S)cn1; CC(C)c1[c]cc(S)cn1 + [H]; 471.7
ethynyl: C#Cc1ccc(C(C)C)nc1; C#Cc1c[c]c(C(C)C)nc1 + [H]; 472.3
methoxycarbonyl: COC(=O)c1ccc(C(C)C)nc1; COC(=O)c1c[c]c(C(C)C)nc1 + [H]; 473.1
cyano: CC(C)c1ccc(C#N)cn1; CC(C)c1[c]cc(C#N)cn1 + [H]; 474.5
trifluoromethyl: CC(C)c1ccc(C(F)(F)F)cn1; CC(C)c1[c]cc(C(F)(F)F)cn1 + [H]; 474.5
nitro: CC(C)c1ccc([N+](=O)[O-])cn1; CC(C)c1[c]cc([N+](=O)[O-])cn1 + [H]; 474.7

vinyl: C=CCC(C=C)(OC)OC; C=C[CH]C(C=C)(OC)OC + [H]; 357.8
ethynyl: C#CCC(C=C)(OC)OC; C#C[CH]C(C=C)(OC)OC + [H]; 380.6
dimethylamino: C=CC(CN(C)C)(OC)OC; C=CC([CH]N(C)C)(OC)OC + [H]; 383.2
acetyl: C=CC(CC(C)=O)(OC)OC; C=CC([CH]C(C)=O)(OC)OC + [H]; 400.3
cyclopropyl: C=CC(CC1CC1)(OC)OC; C=CC([CH]C1CC1)(OC)OC + [H]; 404.2
H: C=CC(C)(OC)OC; [CH2]C(C=C)(OC)OC + [H]; 430.4

Proton affinity:

substituent: molecule; product; proton affinity (kJ/mol)
trifluoromethyl: C=Cc1cc(C(F)(F)F)on1; C=Cc1cc(C(F)(F)F)o[nH+]1; 831.9
carboxy: C=Cc1cc(C(=O)O)on1; C=Cc1cc(C(=O)O)o[nH+]1; 851.4
carbamoyl: C=Cc1cc(C(N)=O)on1; C=Cc1cc(C(N)=O)o[nH+]1; 854.8
trifluoromethoxy: C=Cc1cc(OC(F)(F)F)on1; C=Cc1cc(OC(F)(F)F)o[nH+]1; 855.3
methylsulfinyl: C=Cc1cc(S(C)=O)on1; C=Cc1cc(S(C)=O)o[nH+]1; 856.8
bromo: C=Cc1cc(Br)on1; C=Cc1cc(Br)o[nH+]1; 860.3
methoxycarbonyl: C=Cc1cc(C(=O)OC)on1; C=Cc1cc(C(=O)OC)o[nH+]1; 863.4
H: C=Cc1ccon1; C=Cc1cco[nH+]1; 868.5
mercapto: C=Cc1cc(S)on1; C=Cc1cc(S)o[nH+]1; 878.3
hydroxy: C=Cc1cc(O)on1; C=Cc1cc(O)o[nH+]1; 879.5
acetoxy: C=Cc1cc(OC(C)=O)on1; C=Cc1cc(OC(C)=O)o[nH+]1; 888.9
methyl: C=Cc1cc(C)on1; C=Cc1cc(C)o[nH+]1; 891.1
ethyl: C=Cc1cc(CC)on1; C=Cc1cc(CC)o[nH+]1; 895.3
aminomethyl: C=Cc1cc(CN)on1; C=Cc1cc(CN)o[nH+]1; 897.6
phenyl: C=Cc1cc(-c2ccccc2)on1; C=Cc1cc(-c2ccccc2)o[nH+]1; 900.9
benzyl: C=Cc1cc(Cc2ccccc2)on1; C=Cc1cc(Cc2ccccc2)o[nH+]1; 901.2
tert-butyl: C=Cc1cc(C(C)(C)C)on1; C=Cc1cc(C(C)(C)C)o[nH+]1; 901.6
4-aminophenyl: C=Cc1cc(-c2ccc(N)cc2)on1; C=Cc1cc(-c2ccc(N)cc2)o[nH+]1; 928.2